Isomers (computed, isolated molecules, 298.15 K)

**C11H13N5O2 (±0.03 eV)**

| isomer | relative enthalpy (eV) |
| --- | --- |
| CO[C@H]1C[C@@H](/C=N/O)[C@@H]1/C(C#N)=N/c1cc[nH]n1 | 3.738 |
| O=C(NC1CCCCC1)c1nnnc2nocc12 | 2.509 |
| O=C(N[C@H]1CCCCc2conc21)c1ncn[nH]1 | 0.419 |
| CC(=O)Nc1ccccc1[C@H](O)Cc1nnn[nH]1 | 0.000 |

**C10H11N5O (±0.011 eV)**

| isomer | relative enthalpy (eV) |
| --- | --- |
| CC(C)c1cc(/N=C\c2cnncn2)on1 | 0.313 |
| CC(C)c1cc(/N=C/c2cnncn2)on1 | 0.000 |

**C10H9F3O (±0.01 eV)**

| isomer | relative enthalpy (eV) |
| --- | --- |
| Cc1ccc(/C=C/OC(F)(F)F)cc1 | 0.014 |
| Cc1ccc(/C=C\OC(F)(F)F)cc1 | 0.000 |

**C4H5FO3 (±0.008 eV)**

| isomer | relative enthalpy (eV) |
| --- | --- |
| O=C1OC[C@H](F)[C@@H]1O | 0.009 |
| O=C1OC[C@H](F)[C@H]1O | 0.000 |

**C15H10BrFN2OS2 (±0.014 eV)**

| isomer | relative enthalpy (eV) |
| --- | --- |
| O[C@H]1c2csc(F)c2[C@]1(Br)CSc1cccc2ccnnc12 | 0.044 |
| O[C@H]1c2csc(F)c2[C@@]1(Br)CSc1cccc2ccnnc12 | 0.000 |

**C5H7F3O5S (±0.03 eV)**

| isomer | relative enthalpy (eV) |
| --- | --- |
| CS(=O)(=O)[C@H](O)C(=O)COC(F)(F)F | 0.360 |
| CS(=O)(=O)COC(=O)[C@H](O)C(F)(F)F | 0.099 |
| CS(=O)(=O)[C@H](O)C(=O)OCC(F)(F)F | 0.000 |

**C6H9NO4 (±0.009 eV)**

| isomer | relative enthalpy (eV) |
| --- | --- |
| C=CO[C@H](/C=C\OC)[N+](=O)[O-] | 0.096 |
| C=CO[C@H](/C=C/OC)[N+](=O)[O-] | 0.000 |

**C17H28FNS (±0.013 eV)**

| isomer | relative enthalpy (eV) |
| --- | --- |
| CC(C)(C)C[C@]1(C#CN2CCCSC2)CCCC[C@H]1F | 0.067 |
| CC(C)(C)C[C@]1(C#CN2CCCSC2)CCCC[C@@H]1F | 0.000 |